**Geometry and vibrations, computed (isolated molecules, Å, at the energy minimum)**

COCN[C@H](Br)C(=O)O, C4H8BrNO3:

17
COCN[C@H](Br)C(=O)O C4H8BrNO3
C 1.2826 1.2278 2.1106
O 1.5876 1.6048 0.7796
C 1.3364 0.5923 -0.1400
N -0.0880 0.3548 -0.2833
C -0.4741 -0.8522 -0.8327
Br 0.2236 -1.1942 -2.7398
C -1.9682 -0.9097 -1.0225
O -2.6564 0.0622 -1.1738
O -2.4245 -2.1670 -0.9949
H 0.2213 1.0103 2.2279
H 1.5568 2.0651 2.7437
H 1.8637 0.3482 2.4019
H 1.7844 0.9118 -1.0814
H 1.7943 -0.3555 0.1680
H -0.5928 1.1372 -0.6811
H -0.0739 -1.7131 -0.3109
H -3.3730 -2.1229 -1.1713

Frequencies (harmonic, cm-1): 44, 65, 80, 114, 138, 163, 181, 297, 348, 355, 414, 485, 595, 612, 661, 764, 783, 932, 972, 1051, 1114, 1145, 1177, 1186, 1191, 1233, 1288, 1312, 1347, 1410, 1440, 1481, 1498, 1518, 1522, 1537, 1825, 2998, 3014, 3084, 3091, 3156, 3162, 3540, 3770
Zero-point energy: 83.0 kcal/mol
Entropy at 298.15 K (vibrations below 60 cm^-1 counted as 60): 435.1 J/(mol K)
Rotational constants (GHz): 1.428, 0.675, 0.503

N=C(CC=O)B(O)O, C3H6BNO3:

14
N=C(CC=O)B(O)O C3H6BNO3
N -0.0813 -1.9967 -0.4377
C 0.0664 -0.7974 -0.0171
C -0.9813 -0.2853 0.9593
C -1.8127 0.8082 0.3436
O -1.3797 1.9148 0.1000
B 1.2876 0.1285 -0.4567
O 2.3362 -0.5202 -1.0298
O 1.3224 1.4669 -0.2853
H 0.6919 -2.2307 -1.0621
H -0.4838 0.1367 1.8353
H -1.6106 -1.1199 1.2588
H -2.8558 0.5656 0.0933
H 3.0262 0.0885 -1.3017
H 0.4746 1.8408 0.0001

Frequencies (harmonic, cm-1): 65, 94, 116, 206, 210, 320, 350, 468, 506, 551, 597, 669, 715, 793, 927, 932, 961, 1023, 1067, 1080, 1151, 1216, 1302, 1329, 1417, 1428, 1459, 1476, 1645, 1756, 2989, 3050, 3133, 3432, 3648, 3860
Zero-point energy: 65.7 kcal/mol
Entropy at 298.15 K (vibrations below 60 cm^-1 counted as 60): 377.5 J/(mol K)
Rotational constants (GHz): 2.962, 1.698, 1.151

O=[N+]([O-])c1ccnc(CO)c1, C6H6N2O3:

17
O=[N+]([O-])c1ccnc(CO)c1 C6H6N2O3
O -0.1614 0.8679 -3.2713
N -0.8357 1.3381 -2.3693
O -1.6844 2.2054 -2.4987
C -0.6057 0.8170 -1.0101
C -1.3382 1.3365 0.0460
C -1.0748 0.8102 1.2992
N -0.1682 -0.1497 1.5187
C 0.5186 -0.6285 0.4856
C 1.5289 -1.7057 0.7966
O 1.5596 -2.0267 2.1588
C 0.3339 -0.1711 -0.8207
H -2.0719 2.1094 -0.1129
H -1.6094 1.1688 2.1675
H 1.2840 -2.5952 0.2090
H 2.5150 -1.3621 0.4700
H 0.9110 -1.4492 2.5834
H 0.8984 -0.5651 -1.6518

Frequencies (harmonic, cm-1): 38, 47, 153, 172, 205, 280, 355, 417, 429, 438, 515, 544, 652, 702, 716, 757, 823, 869, 912, 916, 994, 1014, 1041, 1105, 1114, 1134, 1227, 1270, 1281, 1303, 1344, 1386, 1417, 1482, 1506, 1518, 1597, 1630, 1663, 3014, 3042, 3197, 3226, 3247, 3710
Zero-point energy: 77.8 kcal/mol
Entropy at 298.15 K (vibrations below 60 cm^-1 counted as 60): 402.5 J/(mol K)
Rotational constants (GHz): 2.743, 0.660, 0.534

C=C(C)/C(=C/OC(F)(F)F)C1CC1, C9H11F3O:

24
C=C(C)/C(=C/OC(F)(F)F)C1CC1 C9H11F3O
C -0.9667 1.2138 2.2323
C -0.6710 1.2843 0.9262
C -1.0852 2.4838 0.1202
C 0.0816 0.2054 0.2610
C 0.4379 0.3661 -1.0195
O 1.2197 -0.5815 -1.6631
C 1.4510 -0.3478 -2.9671
F 2.0932 0.8047 -3.1713
F 0.3232 -0.2924 -3.6800
F 2.1947 -1.3317 -3.4310
C 0.4755 -1.0007 1.0398
C -0.5904 -1.9397 1.5467
C 0.3421 -2.3796 0.4589
H -1.5025 2.0177 2.7164
H -0.6846 0.3641 2.8346
H -1.6365 3.1819 0.7450
H -0.2200 3.0073 -0.2889
H -1.7241 2.1986 -0.7169
H 0.1747 1.2230 -1.6182
H 1.3124 -0.8469 1.7095
H -0.4668 -2.3575 2.5343
H -1.6091 -1.7134 1.2691
H -0.0588 -2.4612 -0.5385
H 1.1096 -3.0984 0.7003

Frequencies (harmonic, cm-1): 17, 52, 62, 92, 97, 166, 190, 237, 250, 280, 306, 382, 410, 437, 470, 496, 539, 604, 626, 645, 678, 736, 763, 810, 828, 837, 884, 916, 923, 957, 964, 1027, 1064, 1068, 1084, 1094, 1129, 1137, 1183, 1204, 1207, 1231, 1266, 1319, 1349, 1369, 1412, 1444, 1458, 1476, 1495, 1510, 1518, 1664, 1704, 3033, 3095, 3133, 3144, 3149, 3159, 3160, 3233, 3236, 3252, 3253
Zero-point energy: 117.1 kcal/mol
Entropy at 298.15 K (vibrations below 60 cm^-1 counted as 60): 476.1 J/(mol K)
Rotational constants (GHz): 1.219, 0.488, 0.381